Bond strengths, calculated (gas phase, 298.15 K, ±2 kJ/mol)

**CC(C)(CC=O)C1CCCSC1Cl**

bond: radicals formed, bond dissociation enthalpy (kJ/mol)
C-C: [CH3] + C[C](CC=O)C1CCCSC1Cl, 346
C-C: C[C](C)C1CCCSC1Cl + [CH2]C=O, 314
C-C: [CH2]C(C)(C)C1CCCSC1Cl + [CH]=O, 344
C-C: C[C](C)CC=O + ClC1[CH]CCCS1, 333
C-Cl: CC(C)(CC=O)C1[CH]SCCC1 + [Cl], 319
C-H: [CH2]C(C)(CC=O)C1CCCSC1Cl + [H], 429
C-H: CC(C)([CH]C=O)C1CCCSC1Cl + [H], 378
C-H: CC(C)(C[C]=O)C1CCCSC1Cl + [H], 371
C-H: CC(C)(CC=O)[C]1CCCSC1Cl + [H], 388
C-H: CC(C)(CC=O)C1[CH]CCSC1Cl + [H], 415
C-H: CC(C)(CC=O)C1C[CH]CSC1Cl + [H], 409
C-H: CC(C)(CC=O)C1CC[CH]SC1Cl + [H], 395
C-H: CC(C)(CC=O)C1CCCS[C]1Cl + [H], 399

**NCCCc1cccc(C2CC2)c1**

C-N: [NH2] + [CH2]CCc1cccc(C2CC2)c1, 357
C-C: [CH2]N + [CH2]Cc1cccc(C2CC2)c1, 345
C-C: [CH2]CN + [CH2]c1cccc(C2CC2)c1, 324
C-C: [CH2]CCN + [c]1cccc(C2CC2)c1, 429
C-C: NCCCc1c[c]ccc1 + [CH]1CC1, 467
N-H: [NH]CCCc1cccc(C2CC2)c1 + [H], 421
C-H: N[CH]CCc1cccc(C2CC2)c1 + [H], 386
C-H: NC[CH]Cc1cccc(C2CC2)c1 + [H], 416
C-H: NCC[CH]c1cccc(C2CC2)c1 + [H], 366
C-H: NCCCc1[c]ccc(C2CC2)c1 + [H], 472
C-H: NCCCc1c[c]cc(C2CC2)c1 + [H], 470
C-H: NCCCc1cc[c]c(C2CC2)c1 + [H], 473
C-H: NCCCc1cccc([C]2CC2)c1 + [H], 406
C-H: NCCCc1cccc(C2[CH]C2)c1 + [H], 452
C-H: NCCCc1[c]c(C2CC2)ccc1 + [H], 468